Calculated positions (Å), molecules relaxed and distorted. Atoms in the order of the SMILES, hydrogens last

**C=CCC(=O)CC(=O)Cc1ccccc1**

Relaxed:
29
positions
C 2.224 -1.907 -0.927
C 1.930 -1.097 0.088
C 1.453 -1.574 1.429
C 0.048 -1.083 1.733
O -0.186 -0.349 2.667
C -1.046 -1.592 0.819
C -2.330 -0.791 0.868
O -3.397 -1.345 1.004
C -2.248 0.721 0.729
C -1.138 1.224 -0.153
C -0.115 2.017 0.361
C 0.901 2.492 -0.464
C 0.910 2.167 -1.815
C -0.103 1.369 -2.338
C -1.120 0.907 -1.513
H 2.146 -2.983 -0.831
H 2.555 -1.516 -1.877
H 2.011 -0.024 -0.044
H 1.447 -2.666 1.444
H 2.098 -1.213 2.229
H -1.276 -2.621 1.098
H -0.669 -1.607 -0.207
H -2.119 1.108 1.741
H -3.222 1.049 0.368
H -0.112 2.258 1.416
H 1.683 3.113 -0.050
H 1.699 2.534 -2.458
H -0.104 1.115 -3.389
H -1.914 0.298 -1.929

274.1 kJ/mol higher:
29
positions
C 2.231 -1.895 -0.911
C 1.892 -1.074 0.026
C 1.415 -1.443 1.496
C 0.076 -1.117 1.741
O -0.185 -0.393 2.669
C -1.047 -1.554 0.844
C -2.347 -0.837 0.876
O -3.525 -1.334 0.972
C -2.270 0.711 0.715
C -1.198 1.187 -0.149
C -0.053 2.063 0.437
C 0.885 2.434 -0.431
C 0.897 2.164 -1.802
C -0.052 1.442 -2.334
C -1.098 0.903 -1.467
H 2.172 -2.972 -0.774
H 2.555 -1.489 -1.919
H 1.926 -0.074 0.033
H 1.490 -2.685 1.362
H 2.066 -1.240 2.248
H -1.306 -2.645 1.107
H -0.612 -1.627 -0.192
H -2.017 1.143 1.732
H -3.214 1.076 0.340
H -0.092 2.264 1.465
H 1.708 3.118 0.030
H 1.677 2.438 -2.415
H -0.135 1.097 -3.431
H -1.991 0.342 -1.937

**C#Cc1cc([Si](C)(C)C)n[nH]1**

Relaxed:
23
positions
C -1.592 -4.891 0.616
C -1.347 -3.709 0.580
C -1.068 -2.321 0.545
C -0.126 -1.583 -0.143
C -0.349 -0.236 0.230
Si 0.562 1.318 -0.279
C 1.168 1.080 -2.028
C -0.619 2.751 -0.161
C 2.017 1.574 0.861
N -1.373 -0.161 1.096
N -1.784 -1.422 1.270
H -1.800 -5.931 0.643
H 0.613 -1.973 -0.821
H 1.832 0.218 -2.107
H 0.337 0.926 -2.716
H 1.726 1.956 -2.365
H -0.126 3.688 -0.428
H -1.002 2.842 0.856
H -1.472 2.613 -0.825
H 2.588 2.458 0.573
H 1.684 1.707 1.891
H 2.691 0.717 0.836
H -2.558 -1.619 1.877

31.5 kJ/mol higher:
23
positions
C -1.576 -4.917 0.655
C -1.367 -3.719 0.609
C -1.085 -2.284 0.562
C -0.108 -1.617 -0.120
C -0.323 -0.211 0.190
Si 0.569 1.311 -0.275
C 1.169 1.090 -1.996
C -0.616 2.771 -0.156
C 1.987 1.588 0.861
N -1.372 -0.168 1.102
N -1.760 -1.399 1.276
H -1.805 -5.938 0.636
H 0.616 -1.989 -0.826
H 1.840 0.225 -2.057
H 0.353 0.930 -2.676
H 1.712 1.936 -2.380
H -0.114 3.705 -0.422
H -0.973 2.824 0.876
H -1.492 2.623 -0.829
H 2.592 2.457 0.566
H 1.688 1.687 1.887
H 2.688 0.701 0.822
H -2.545 -1.604 1.873

**C=CNC(=S)NCOC**

Relaxed:
19
positions
C -0.083 -2.950 1.453
C 0.547 -2.394 0.419
N 0.464 -1.034 0.125
C 1.003 -0.456 -0.978
S 1.794 -1.259 -2.196
N 0.825 0.899 -1.026
C 0.548 1.711 0.130
O -0.753 1.525 0.635
C -1.759 1.967 -0.263
H 0.023 -4.006 1.638
H -0.705 -2.374 2.126
H 1.166 -2.947 -0.269
H -0.149 -0.463 0.692
H 1.239 1.328 -1.835
H 0.706 2.751 -0.160
H 1.209 1.455 0.958
H -1.639 3.033 -0.472
H -2.712 1.800 0.226
H -1.723 1.410 -1.200

380.3 kJ/mol higher:
19
positions
C 0.009 -2.943 1.504
C 0.581 -2.398 0.481
N 0.345 -1.041 0.081
C 1.051 -0.435 -0.874
S 1.792 -1.131 -2.272
N 0.777 0.993 -0.939
C 0.533 1.687 0.138
O -0.927 1.479 0.812
C -1.673 1.980 -0.109
H 0.148 -4.091 1.691
H -0.872 -2.651 2.204
H 1.309 -2.895 -0.296
H -0.246 -0.448 0.678
H 1.221 1.486 -1.888
H 0.621 2.665 -0.238
H 1.251 1.319 0.708
H -1.701 3.216 -0.438
H -2.808 1.893 0.142
H -1.722 1.425 -1.080

**C=CC[C@H](C=O)CC(C)(C)C**

Relaxed:
29
positions
C -0.258 -1.220 -3.349
C -0.633 -0.097 -2.740
C 0.307 0.920 -2.177
C 0.148 1.071 -0.648
C 0.857 2.349 -0.269
O 1.877 2.422 0.370
C 0.652 -0.151 0.110
C -0.071 -0.473 1.427
C 0.670 -1.632 2.091
C -1.510 -0.906 1.152
C -0.070 0.725 2.374
H -0.983 -1.922 -3.733
H 0.789 -1.460 -3.483
H -1.693 0.110 -2.617
H 1.339 0.641 -2.402
H 0.120 1.887 -2.654
H -0.917 1.247 -0.458
H 0.386 3.268 -0.669
H 1.715 -0.001 0.314
H 0.566 -1.026 -0.539
H 1.699 -1.355 2.320
H 0.691 -2.504 1.436
H 0.181 -1.921 3.022
H -2.004 -1.193 2.082
H -1.536 -1.762 0.475
H -2.099 -0.104 0.704
H 0.945 1.067 2.574
H -0.538 0.456 3.322
H -0.631 1.565 1.961

27.9 kJ/mol higher:
29
positions
C -0.258 -1.220 -3.349
C -0.633 -0.097 -2.740
C 0.307 0.920 -2.177
C 0.148 1.071 -0.648
C 0.857 2.349 -0.269
O 1.877 2.422 0.370
C 0.545 -0.166 0.090
C -0.071 -0.473 1.427
C 0.670 -1.632 2.091
C -1.510 -0.906 1.152
C -0.070 0.725 2.374
H -0.983 -1.922 -3.733
H 0.789 -1.460 -3.483
H -1.693 0.110 -2.617
H 1.339 0.641 -2.402
H 0.120 1.887 -2.654
H -0.917 1.247 -0.458
H 0.386 3.268 -0.669
H 1.715 -0.001 0.314
H 0.566 -1.026 -0.539
H 1.699 -1.355 2.320
H 0.691 -2.504 1.436
H 0.181 -1.921 3.022
H -2.004 -1.193 2.082
H -1.536 -1.762 0.475
H -2.099 -0.104 0.704
H 0.945 1.067 2.574
H -0.538 0.456 3.322
H -0.631 1.565 1.961

**C1=C(c2ccncc2)[C@H](c2cccs2)CC1**

692.6 kJ/mol higher:
29
positions
C 1.211 1.274 -1.418
C 0.622 0.105 -0.862
C -0.201 -0.844 -1.363
C -0.768 -0.797 -2.647
C -1.515 -1.815 -3.277
N -2.066 -2.712 -2.427
C -1.847 -2.761 -1.124
C -0.814 -1.931 -0.495
C 1.192 0.014 0.635
C 0.136 0.288 1.559
C -0.872 1.279 1.481
C -1.584 1.374 2.719
C -1.168 0.665 3.849
S 0.295 -0.301 3.260
C 2.448 0.936 0.640
C 2.005 1.832 -0.506
H 0.947 1.576 -2.332
H -0.224 -0.151 -3.465
H -1.771 -1.718 -4.361
H -2.244 -3.543 -0.644
H -0.738 -1.858 0.367
H 1.466 -1.186 0.805
H -1.075 1.612 0.575
H -2.510 2.028 2.952
H -1.398 0.556 4.790
H 3.332 0.276 0.257
H 2.589 1.234 1.450
H 2.900 2.416 -0.990
H 1.607 2.856 0.010

Relaxed:
29
positions
C 1.120 1.197 -1.344
C 0.660 0.067 -0.784
C -0.298 -0.880 -1.366
C -0.627 -0.862 -2.724
C -1.535 -1.783 -3.219
N -2.136 -2.718 -2.473
C -1.816 -2.736 -1.178
C -0.918 -1.856 -0.585
C 1.216 -0.093 0.618
C 0.194 0.294 1.655
C -0.869 1.147 1.541
C -1.586 1.310 2.760
C -1.055 0.576 3.781
S 0.316 -0.313 3.261
C 2.430 0.863 0.600
C 2.069 1.932 -0.441
H 0.819 1.572 -2.312
H -0.170 -0.149 -3.397
H -1.795 -1.779 -4.270
H -2.303 -3.494 -0.579
H -0.724 -1.926 0.476
H 1.533 -1.121 0.807
H -1.135 1.627 0.610
H -2.457 1.936 2.871
H -1.396 0.504 4.799
H 3.304 0.310 0.256
H 2.645 1.270 1.586
H 2.944 2.316 -0.965
H 1.569 2.789 0.017

**C[C@H](O)[C@H](O)CCO**

Relaxed:
20
positions
C -1.622 0.128 1.317
C -0.999 0.976 0.226
O -1.417 0.569 -1.071
C 0.529 1.047 0.291
O 0.996 1.783 -0.828
C 1.286 -0.282 0.400
C 1.252 -1.188 -0.811
O -0.037 -1.812 -0.913
H -1.361 -0.922 1.188
H -2.706 0.219 1.280
H -1.280 0.452 2.301
H -1.353 2.004 0.319
H -1.172 -0.364 -1.155
H 0.784 1.627 1.181
H 0.341 1.635 -1.520
H 2.334 -0.021 0.563
H 0.955 -0.837 1.279
H 2.014 -1.961 -0.700
H 1.468 -0.612 -1.712
H -0.012 -2.440 -1.637

198.9 kJ/mol higher:
20
positions
C -1.755 0.104 1.331
C -1.055 0.927 0.235
O -1.434 0.645 -1.026
C 0.547 0.975 0.215
O 0.967 1.858 -0.792
C 1.243 -0.281 0.429
C 1.219 -1.235 -0.798
O -0.105 -1.766 -0.907
H -1.332 -0.922 1.180
H -2.701 0.242 1.278
H -1.265 0.443 2.315
H -1.353 2.067 0.340
H -1.148 -0.319 -1.155
H 0.858 1.653 1.218
H 0.291 1.606 -1.538
H 2.380 -0.024 0.562
H 0.960 -0.867 1.275
H 1.975 -1.976 -0.665
H 1.370 -0.579 -1.745
H -0.008 -2.457 -1.662